# Length of the C-O bond by substituent, computed (isolated molecules)

substituent: molecule, length of the C-O bond (Å)
- hydroxy: O=C(O)N(O)S, 1.336
- tert-butyl: CC(C)(C)N(S)C(=O)O, 1.340
- propargyl: C#CCN(S)C(=O)O, 1.343
- H: O=C(O)NS, 1.342
- 4-nitrophenyl: O=C(O)N(S)c1ccc([N+](=O)[O-])cc1, 1.342
- acetyl: CC(=O)N(S)C(=O)O, 1.311